**Computed isomers (gas phase, 298.15 K)**

C17H27N3O2S (±1 kcal/mol)

isomer	ΔH relative to the lowest isomer listed (kcal/mol)
O=S(=O)(N[C@@H]1CCCCc2cc[nH]c2N1)[C@H]1CC[C@@H]2CCC[C@@H]21	0.0
CN(c1ccccc1)[C@@H]1CNC[C@@H](S(=O)(=O)C2CCNCC2)C1	16.5

C10H9F3OS (±0.2 kcal/mol)

isomer	ΔH relative to the lowest isomer listed (kcal/mol)
O=C1[C@@H](c2cccs2)CC[C@@H]1C(F)(F)F	0.0
O=C1[C@H](C(F)(F)F)CC[C@@H]1c1cccs1	0.1

C9H7ClS (±0.5 kcal/mol)

isomer	ΔH relative to the lowest isomer listed (kcal/mol)
SC#CCc1ccc(Cl)cc1	0.0
S[C@@H]1C=C1c1ccc(Cl)cc1	11.3